Calculated conformers (isolated molecules, atoms numbered as in the SMILES, hydrogens last, ±0.4 kJ/mol)

C1CC[C@]23COCN[C@@H]2CCOC[C@@H]3C1

conformer	shape	relative energy (kJ/mol)
1	C5 on C4 axial; C9 on C4 equatorial; C13 on C14 axial; C3 on C4 axial; C14 on C4 equatorial; C10 on C9 equatorial	0.0
2	differs in other angles	19.8
3	differs in other angles	20.7
4	differs in other angles	33.0

C1CC[C@]23CSC[C@H]2C[C@@H]3C1

conformer	shape	relative energy (kJ/mol)
1	differs in other angles	0.0
2	differs in other angles	2.4
3	differs in other angles	9.0

C1CC[C@]23CSC[C@@H]2C[C@H]3C1

conformer	shape	relative energy (kJ/mol)
1	differs in other angles	0.0
2	C5 on C4 axial; C8 on C4 equatorial; C9 on C10 equatorial	1.2